Bond strengths of O=CN(CC1CO1)CC(F)(F)F (calculated, isolated molecules, 298.15 K, ±0.5 kcal/mol)

| bond | radicals formed | bond dissociation enthalpy (kcal/mol) |
| --- | --- | --- |
| C-C | [CH2]N(C=O)CC(F)(F)F + [CH]1CO1 | 91.0 |
| C-C | [CH2]N(C=O)CC1CO1 + F[C](F)F | 92.1 |
| C-N | O=C[N]CC(F)(F)F + [CH2]C1CO1 | 92.8 |
| C-N | [CH]=O + FC(F)(F)C[N]CC1CO1 | 94.5 |
| C-H | O=CN([CH]C1CO1)CC(F)(F)F + [H] | 94.7 |
| C-H | O=[C]N(CC1CO1)CC(F)(F)F + [H] | 95.1 |
| C-N | O=C[N]CC1CO1 + [CH2]C(F)(F)F | 95.2 |
| C-H | O=CN([CH]C(F)(F)F)CC1CO1 + [H] | 96.1 |
| C-H | O=CN(CC1[CH]O1)CC(F)(F)F + [H] | 104.2 |
| C-H | O=CN(C[C]1CO1)CC(F)(F)F + [H] | 104.8 |
| C-F | O=CN(C[C](F)F)CC1CO1 + [F] | 128.2 |